Isomers, computed (isolated molecules, 298.15 K, machine-learned potential, ±0.01 eV):

C9H18N2O:

isomer: ΔH relative to the lowest isomer listed (eV)
ON[C@H]1C[C@@H]2CCCC[C@@H]2CN1: 0.133
ON[C@H]1C[C@H]2CCCC[C@H]2CN1: 0.367
ON[C@H]1C[C@@H]2CCCC[C@H]2CN1: 0.122
ON[C@H]1C[C@H]2CCCC[C@@H]2CN1: 0.000

C14H19NS:

C(=N\c1csc2c1CCC2)/C1CCCCC1: 0.000
C(=N/c1csc2c1CCC2)/C1CCCCC1: 0.112

C4H9BO4:

CO/C=C/OCB(O)O: 0.009
CO/C=C\OCB(O)O: 0.000